Bond strengths (calculated, isolated molecules, 298.15 K, from a machine-learned potential, ±0.02 eV):

C#CCOC(=O)CF:

bond	radicals formed	bond dissociation enthalpy (eV)
C-H	[C]#CCOC(=O)CF + hydrogen atom, [H]	5.807
C-C	[C]#C + [CH2]OC(=O)CF	5.256
C-F	C#CCOC([CH2])=O + fluorine atom, [F]	4.510
C-O	C#CC[O] + O=[C]CF	4.303
C-H	C#CCOC(=O)[CH]F + hydrogen atom, [H]	4.058
C-C	C#CCO[C]=O + [CH2]F	3.950
C-H	C#C[CH]OC(=O)CF + hydrogen atom, [H]	3.809
C-O	C#C[CH2] + [O]C(=O)CF	3.305

CS(=O)(=O)c1cc(CO)on1:

bond	radicals formed	bond dissociation enthalpy (eV)
C-H	CS(=O)(=O)c1[c]c(CO)on1 + hydrogen atom, [H]	5.372
C-C	CS(=O)(=O)c1c[c]on1 + [CH2]O	4.662
O-H	CS(=O)(=O)c1cc(C[O])on1 + hydrogen atom, [H]	4.608
C-H	[CH2]S(=O)(=O)c1cc(CO)on1 + hydrogen atom, [H]	4.563
C-H	CS(=O)(=O)c1cc([CH]O)on1 + hydrogen atom, [H]	3.632
C-S	C[S](=O)=O + OCc1c[c]no1	3.538
C-O	[CH2]c1cc(S(C)(=O)=O)no1 + hydroxyl radical, [OH]	3.470
C-S	methyl radical, [CH3] + O=[S](=O)c1cc(CO)on1	3.252

COC(=O)c1cccc(S)c1:

bond	radicals formed	bond dissociation enthalpy (eV)
C-H	COC(=O)c1[c]ccc(S)c1 + hydrogen atom, [H]	4.961
C-H	COC(=O)c1[c]c(S)ccc1 + hydrogen atom, [H]	4.938
C-H	COC(=O)c1cc[c]c(S)c1 + hydrogen atom, [H]	4.920
C-H	COC(=O)c1c[c]cc(S)c1 + hydrogen atom, [H]	4.899
C-C	CO[C]=O + Sc1c[c]ccc1	4.664
C-O	methoxy radical, C[O] + O=[C]c1cccc(S)c1	4.368
C-H	[CH2]OC(=O)c1cccc(S)c1 + hydrogen atom, [H]	4.304
C-O	methyl radical, [CH3] + [O]C(=O)c1cccc(S)c1	3.812
C-S	COC(=O)c1c[c]ccc1 + sulfanyl radical, [SH]	3.808
S-H	COC(=O)c1cccc([S])c1 + hydrogen atom, [H]	3.512

COc1ccc(C(CC(C)=O)(OC)OC)cc1:

bond	radicals formed	bond dissociation enthalpy (eV)
C-H	COc1c[c]c(C(CC(C)=O)(OC)OC)cc1 + hydrogen atom, [H]	4.922
C-H	COc1[c]cc(C(CC(C)=O)(OC)OC)cc1 + hydrogen atom, [H]	4.866
C-O	methoxy radical, C[O] + COC(CC(C)=O)(OC)c1cc[c]cc1	4.424
C-C	COc1cc[c]cc1 + CO[C](CC(C)=O)OC	4.348
C-H	[CH2]Oc1ccc(C(CC(C)=O)(OC)OC)cc1 + hydrogen atom, [H]	4.232
C-H	[CH2]OC(CC(C)=O)(OC)c1ccc(OC)cc1 + hydrogen atom, [H]	4.217
C-H	[CH2]C(=O)CC(OC)(OC)c1ccc(OC)cc1 + hydrogen atom, [H]	4.144
C-H	COc1ccc(C([CH]C(C)=O)(OC)OC)cc1 + hydrogen atom, [H]	4.109
C-C	COc1ccc(C(C[C]=O)(OC)OC)cc1 + methyl radical, [CH3]	3.699
C-O	COc1ccc(C([O])(CC(C)=O)OC)cc1 + methyl radical, [CH3]	3.667
C-C	[CH2]C(OC)(OC)c1ccc(OC)cc1 + acetyl radical, C[C]=O	3.659
C-O	CO[C](CC(C)=O)c1ccc(OC)cc1 + methoxy radical, C[O]	3.473
C-C	CO[C](OC)c1ccc(OC)cc1 + [CH2]C(C)=O	3.232
C-O	methyl radical, [CH3] + COC(CC(C)=O)(OC)c1ccc([O])cc1	2.825